## Electron affinities of radicals (calculated, isolated molecules, 298.15 K, ±0.5 kcal/mol)

radical                      anion                         electron affinity (kcal/mol)
CSC1CC[C](C#N)C1             CSC1CC[C-](C#N)C1             31.0
CSC1CCC[C](C#N)O1            CSC1CCC[C-](C#N)O1            31.5
C=C[CH]C(=O)N(C)CO           C=C[CH-]C(=O)N(C)CO           45.5
COc1ccc(C2C=CC([O])C=C2)cc1  COc1ccc(C2C=CC([O-])C=C2)cc1  52.6
C=C(C)[N]C(=O)Nc1ccc(Cl)cc1  C=C(C)[N-]C(=O)Nc1ccc(Cl)cc1  62.1
C=CCC(=O)N(C)C[O]            C=CCC(=O)N(C)C[O-]            63.0
C=Cc1cccc2c1[N]C(F)=C2       C=Cc1cccc2cc(F)[n-]c12        63.7
C=C(C)NC(=O)[N]c1ccc(Cl)cc1  C=C(C)NC(=O)[N-]c1ccc(Cl)cc1  66.9
C=Cc1cc2csnc2cc1C([NH])=O    C=Cc1cc2csnc2cc1C([NH-])=O    75.3